## Calculated isomers of C8H12N4 (gas phase, 298.15 K, ±0.9 kJ/mol)

isomer: ΔH relative to the lowest isomer listed (kJ/mol)
c1nc2c([nH]1)N[C@H](C[C@H]1CN1)C2: 0.0
c1nc2c([nH]1)N[C@H](C[C@@H]1CN1)C2: 0.4